Calculated positions (Å), relaxed molecules. Atoms in the order of the SMILES, hydrogens last

atom x y z
C1 2.25 -0.14 -1.07
O2 1.12 -0.42 -0.26
C3 0.09 0.52 -0.46
C4 -1.00 0.25 0.58
O5 -2.05 1.14 0.38
C6 -0.43 0.40 1.95
N7 0.00 0.49 3.01
C8 -1.49 -1.19 0.44
O9 -2.64 -1.40 0.14
H10 2.99 -0.90 -0.86
H11 2.66 0.85 -0.82
H12 1.99 -0.16 -2.13
H13 0.45 1.54 -0.33
H14 -0.36 0.42 -1.45
H15 -2.84 0.59 0.24
H16 -0.76 -1.99 0.61

Bonds of each atom but hydrogen, with their lengths:
C1: O2 1.42, H10 1.08, H11 1.10, H12 1.09
O2: C1 1.42, C3 1.41
C3: O2 1.41, C4 1.53, H13 1.09, H14 1.09
C4: C3 1.53, O5 1.39, C6 1.49, C8 1.53
O5: C4 1.39, H15 0.97
C6: C4 1.49, N7 1.15
N7: C6 1.15
C8: C4 1.53, O9 1.21, H16 1.10
O9: C8 1.21

Double bond: C8=O9
Triple bond: C6#N7

SMILES: COC[C@](O)(C#N)C=O

---

atom x y z
C1 -0.64 0.19 2.98
C2 -0.02 1.31 2.63
C3 -0.10 1.93 1.27
C4 1.23 1.88 0.52
C5 1.65 0.47 0.15
C6 3.02 0.41 -0.49
O7 0.66 0.01 -0.80
C8 0.45 -1.31 -0.84
O9 1.06 -2.13 -0.21
C10 -0.67 -1.64 -1.80
C11 -2.03 -1.37 -1.17
C12 -3.22 -1.57 -2.07
O13 -2.14 -1.02 -0.01
H14 -1.27 -0.35 2.27
H15 -0.53 -0.23 3.97
H16 0.62 1.81 3.35
H17 -0.41 2.98 1.36
H18 -0.87 1.42 0.68
H19 1.18 2.48 -0.39
H20 2.02 2.31 1.15
H21 1.60 -0.18 1.02
H22 3.78 0.74 0.22
H23 3.26 -0.61 -0.78
H24 3.06 1.05 -1.37
H25 -0.61 -2.69 -2.06
H26 -0.58 -1.05 -2.71
H27 -3.16 -2.54 -2.56
H28 -3.21 -0.81 -2.85
H29 -4.13 -1.49 -1.49

Bonds of each atom but hydrogen, with their lengths:
C1: C2 1.33, H14 1.09, H15 1.08
C2: C1 1.33, C3 1.50, H16 1.09
C3: C2 1.50, C4 1.53, H17 1.10, H18 1.10
C4: C3 1.53, C5 1.52, H19 1.09, H20 1.10
C5: C4 1.52, C6 1.51, O7 1.45, H21 1.09
C6: C5 1.51, H22 1.09, H23 1.09, H24 1.09
O7: C5 1.45, C8 1.34
C8: O7 1.34, O9 1.20, C10 1.51
O9: C8 1.20
C10: C8 1.51, C11 1.52, H25 1.08, H26 1.09
C11: C10 1.52, C12 1.51, O13 1.22
C12: C11 1.51, H27 1.09, H28 1.09, H29 1.08
O13: C11 1.22

Double bonds: C1=C2, C8=O9, C11=O13

SMILES: C=CCC[C@H](C)OC(=O)CC(C)=O